# Computed bonds broken and formed (isolated molecules, 298.15 K, bond dissociation enthalpies in kJ/mol, machine-learned potential, ±2 kJ/mol)

CCc1csc(Cl)n1 + OO (hydrogen peroxide) -> OCCc1csc(Cl)n1 + O (water)
Broken: C-H in CCc1csc(Cl)n1 427.2, O-O in OO (hydrogen peroxide) 209.5
Formed: C-O in OCCc1csc(Cl)n1 404.3, H-O in O (water) 496.4
ΔH = 636.7 - 900.7 = -264.0 kJ/mol

CCc1csc(F)n1 + C (methane) -> CF (fluoromethane) + CCc1cscn1
Broken: F-C in CCc1csc(F)n1 514.6, C-H in C (methane) 438.0
Formed: F-C in CF (fluoromethane) 461.5, C-H in CCc1cscn1 465.3
ΔH = 952.6 - 926.8 = 25.8 kJ/mol

CCc1csc(N)n1 + S (hydrogen sulfide) -> NS + CCc1cscn1
Broken: N-C in CCc1csc(N)n1 440.5, S-H in S (hydrogen sulfide) 380.5
Formed: N-S in NS 278.6, C-H in CCc1cscn1 465.3
ΔH = 821.0 - 743.9 = 77.1 kJ/mol

CCc1csc(O)n1 + Br (hydrogen bromide) -> CBr (bromomethane) + Cc1csc(O)n1
Broken: C-C in CCc1csc(O)n1 323.7, Br-H in Br (hydrogen bromide) 364.7
Formed: C-Br in CBr (bromomethane) 293.5, C-H in Cc1csc(O)n1 374.4
ΔH = 688.4 - 667.9 = 20.5 kJ/mol

CCc1csc(S)n1 + [H][H] (hydrogen) -> Cc1csc(S)n1 + C (methane)
Broken: C-C in CCc1csc(S)n1 326.8, H-H in [H][H] (hydrogen) 435.4
Formed: C-H in Cc1csc(S)n1 377.3, C-H in C (methane) 438.0
ΔH = 762.2 - 815.3 = -53.1 kJ/mol

CCc1csc([N+](=O)[O-])n1 + [H][H] (hydrogen) -> Cc1csc([N+](=O)[O-])n1 + C (methane)
Broken: C-C in CCc1csc([N+](=O)[O-])n1 333.6, H-H in [H][H] (hydrogen) 435.4
Formed: C-H in Cc1csc([N+](=O)[O-])n1 383.7, C-H in C (methane) 438.0
ΔH = 769.0 - 821.7 = -52.7 kJ/mol